Calculated isomers (isolated molecules, 298.15 K)

**C11H10ClNO (±0.6 kcal/mol)**

| isomer | relative enthalpy (kcal/mol) |
| --- | --- |
| CC(=O)[C@@H](Cl)Cc1ccc(C#N)cc1 | 0.0 |
| N#CCCC(=O)Cc1ccc(Cl)cc1 | 1.6 |
| N#Cc1ccc(C[C@@H](Cl)CC=O)cc1 | 4.6 |
| CC(=O)/N=C/C=C/c1ccc(Cl)cc1 | 10.5 |
| C=C/C=C(\Cl)C(=O)c1ccc(N)cc1 | 17.7 |
| NC(=O)CC=C=Cc1ccc(Cl)cc1 | 18.2 |
| CCc1cc(-c2ccc(Cl)cc2)on1 | 22.4 |
| C=C/C=C(\CCl)C(=O)c1ccncc1 | 26.2 |
| C#CCNC(=O)Cc1ccc(Cl)cc1 | 29.0 |
| N#C[C@@H](Cc1ccc(Cl)cc1)[C@H]1CO1 | 30.1 |
| N#C[C@@H](C[C@@H]1CO1)c1ccc(Cl)cc1 | 30.3 |
| C#CCN(C=O)Cc1ccc(Cl)cc1 | 37.9 |

**C9H13ClN4O2S (±0.3 kcal/mol)**

| isomer | relative enthalpy (kcal/mol) |
| --- | --- |
| CN[C@@H]1[C@@]2(Cl)CS[C@](C#N)(NC)N[C@@]12C(=O)O | 0.0 |
| CN[C@@H]1[C@]2(Cl)CS[C@@](C#N)(NC)N[C@]12C(=O)O | 1.6 |
| CN[C@@H]1[C@@]2(C(=O)O)N[C@](C#N)(NC)SC[C@]12Cl | 29.1 |
| CN[C@@H]1[C@@]2(C(=O)O)N[C@@](C#N)(NC)SC[C@]12Cl | 31.9 |

**C14H17N3 (±0.3 kcal/mol)**

| isomer | relative enthalpy (kcal/mol) |
| --- | --- |
| C=C[C@@H](N/C=C\N(C)C)c1ccc(C#N)cc1 | 0.0 |
| C=C[C@@H](N/C=C/N(C)C)c1ccc(C#N)cc1 | 0.1 |

**C9H10O2 (±0.2 kcal/mol)**

| isomer | relative enthalpy (kcal/mol) |
| --- | --- |
| COc1ccc(/C=C\O)cc1 | 0.0 |
| COc1ccc(/C=C/O)cc1 | 0.8 |

**C9H19BN2O5S (±0.3 kcal/mol)**

| isomer | relative enthalpy (kcal/mol) |
| --- | --- |
| NC[C@@H]1[C@@H](CB(O)O)CC[C@H]1S(=O)(=O)CC(N)=O | 0.0 |
| NC[C@@H]1[C@@H](CB(O)O)CC[C@@H]1S(=O)(=O)CC(N)=O | 0.5 |
| NC[C@@H]1[C@H](CB(O)O)CC[C@@H]1S(=O)(=O)CC(N)=O | 1.7 |
| NC[C@@H]1[C@H](CB(O)O)CC[C@H]1S(=O)(=O)CC(N)=O | 2.5 |

**C8H7ClO (±0.5 kcal/mol)**

| isomer | relative enthalpy (kcal/mol) |
| --- | --- |
| O=Cc1ccc(CCl)cc1 | 0.0 |
| C#CCc1ccc(CCl)o1 | 51.6 |

**C13H15NO3 (±0.3 kcal/mol)**

| isomer | relative enthalpy (kcal/mol) |
| --- | --- |
| CO[C@@H]1CCC=C[C@H]1c1ccc([N+](=O)[O-])cc1 | 0.0 |
| CO[C@@H]1CCC=C[C@@H]1c1ccc([N+](=O)[O-])cc1 | 1.3 |

**C15H22O (±0.3 kcal/mol)**

| isomer | relative enthalpy (kcal/mol) |
| --- | --- |
| CC(C)(C)[C@@H]1C[C@H](Cc2ccccc2)CO1 | 0.0 |
| CC(C)(C)[C@@H]1C[C@@H](Cc2ccccc2)CO1 | 0.2 |